## Geometry, calculated (isolated molecules, Å, at the energy minimum)

### COC(=O)C[C@H](C)CCN(C)C, C9H19NO2

Rotational constants (GHz): 1.030, 0.818, 0.557

31
COC(=O)C[C@H](C)CCN(C)C
C -1.8555 2.9652 -0.0476
O -0.6288 2.3581 -0.4566
C -0.0578 1.5741 0.4744
O -0.5279 1.4077 1.5731
C 1.2742 1.0615 0.0003
C 1.8062 -0.1364 0.7835
C 3.3263 -0.1877 0.6682
C 1.2220 -1.4731 0.3246
C -0.2853 -1.6265 0.4678
N -1.0533 -0.8175 -0.4721
C -2.4410 -0.7612 -0.0510
C -0.9719 -1.3359 -1.8246
H -2.1997 3.5341 -0.9040
H -1.6910 3.6196 0.8051
H -2.5832 2.2056 0.2254
H 1.2076 0.8504 -1.0667
H 1.9650 1.9038 0.1091
H 1.5364 0.0125 1.8319
H 3.6297 -0.2970 -0.3751
H 3.7817 0.7238 1.0551
H 3.7337 -1.0325 1.2233
H 1.5276 -1.6582 -0.7093
H 1.6880 -2.2635 0.9185
H -0.5572 -2.6907 0.3635
H -0.5738 -1.3156 1.4733
H -2.5015 -0.3052 0.9360
H -2.9027 -1.7604 -0.0082
H -3.0118 -0.1553 -0.7546
H -1.3685 -2.3611 -1.8996
H 0.0586 -1.3439 -2.1724
H -1.5462 -0.6946 -2.4914

### COC(=O)C[C@H](CCC=O)C(F)(F)F, C8H11F3O3

Rotational constants (GHz): 0.956, 0.494, 0.411

25
COC(=O)C[C@H](CCC=O)C(F)(F)F
C -2.3084 -1.7540 1.5503
O -1.9017 -1.0336 0.3791
C -1.4311 0.1951 0.6099
O -1.4091 0.7103 1.7012
C -0.9191 0.8175 -0.6644
C 0.3635 0.1219 -1.1522
C 1.6540 0.6926 -0.5496
C 1.6392 0.8865 0.9602
C 1.4119 -0.3588 1.7662
O 1.2693 -1.4637 1.2952
C 0.4368 0.2166 -2.6591
F 0.4292 1.4903 -3.0850
F -0.5992 -0.3945 -3.2464
F 1.5494 -0.3504 -3.1379
H -2.7108 -2.6918 1.1869
H -3.0621 -1.1929 2.0952
H -1.4474 -1.9295 2.1900
H -0.7484 1.8772 -0.4906
H -1.6998 0.7076 -1.4157
H 0.2961 -0.9419 -0.9294
H 2.4764 0.0317 -0.8190
H 1.8553 1.6615 -1.0098
H 2.5966 1.3033 1.2869
H 0.8839 1.6080 1.2796
H 1.3756 -0.2091 2.8586

### COC(=O)C[C@H](CO)CCC(C)C, C10H20O3

Rotational constants (GHz): 1.053, 0.427, 0.345

33
COC(=O)C[C@H](CO)CCC(C)C
C -4.2125 -1.1861 -0.0964
O -2.9223 -0.6262 -0.3743
C -2.5533 0.3631 0.4485
O -3.2563 0.7678 1.3476
C -1.1680 0.8599 0.1586
C -0.1126 0.1075 0.9887
C -0.5303 0.0062 2.4571
O -0.8919 1.2557 3.0144
C 1.2474 0.7940 0.8681
C 1.7569 0.9866 -0.5581
C 1.8478 -0.2851 -1.4017
C 2.3165 0.0591 -2.8101
C 2.7731 -1.3194 -0.7719
H -4.3378 -1.9926 -0.8091
H -4.9847 -0.4329 -0.2266
H -4.2485 -1.5608 0.9228
H -1.1369 1.9164 0.4216
H -0.9608 0.7497 -0.9034
H -0.0396 -0.9157 0.6064
H 0.3110 -0.3678 3.0410
H -1.3502 -0.7095 2.5670
H -1.7963 1.4310 2.7313
H 1.1788 1.7660 1.3617
H 1.9721 0.2103 1.4408
H 2.7523 1.4394 -0.5129
H 1.1244 1.7094 -1.0806
H 0.8480 -0.7246 -1.4801
H 3.3158 0.4979 -2.7822
H 2.3586 -0.8292 -3.4405
H 1.6485 0.7793 -3.2832
H 3.7771 -0.9061 -0.6534
H 2.4249 -1.6373 0.2103
H 2.8488 -2.2060 -1.4014

### COC(=O)CC[C@H](CC(C)C)C(C)=O, C11H20O3

Rotational constants (GHz): 1.001, 0.367, 0.348

34
COC(=O)CC[C@H](CC(C)C)C(C)=O
C 1.8308 -3.8775 -0.8648
O 2.2166 -2.5042 -0.9994
C 1.4195 -1.7808 -1.8070
O 0.4468 -2.2375 -2.3519
C 1.8868 -0.3546 -1.9334
C 0.7341 0.6248 -1.7311
C 0.1226 0.5471 -0.3318
C -1.0577 1.5136 -0.2117
C -1.7835 1.4994 1.1334
C -2.8235 2.6127 1.1657
C -2.4447 0.1544 1.4134
C 1.1783 0.9077 0.7074
C 1.4830 -0.1103 1.7717
O 1.7474 1.9774 0.6592
H 0.8292 -3.9490 -0.4490
H 2.5588 -4.3203 -0.1947
H 1.8480 -4.3703 -1.8330
H 2.6982 -0.1714 -1.2311
H 2.2933 -0.2432 -2.9397
H 1.0966 1.6399 -1.8940
H -0.0428 0.4172 -2.4671
H -0.2214 -0.4750 -0.1520
H -1.7775 1.2819 -1.0031
H -0.6790 2.5204 -0.4037
H -1.0514 1.7015 1.9228
H -3.3421 2.6407 2.1237
H -2.3634 3.5861 0.9985
H -3.5707 2.4548 0.3853
H -1.7255 -0.6631 1.4550
H -3.1680 -0.0802 0.6296
H -2.9776 0.1756 2.3640
H 0.5681 -0.3627 2.3106
H 1.8398 -1.0277 1.2987
H 2.2309 0.2724 2.4595

### COC(=O)CC[C@H](CS(C)(=O)=O)N(C)C, C9H19NO4S

Rotational constants (GHz): 0.800, 0.253, 0.216

34
COC(=O)CC[C@H](CS(C)(=O)=O)N(C)C
C 0.9378 5.3648 0.7278
O 1.0452 3.9870 1.0992
C 0.4161 3.1365 0.2701
O -0.1801 3.4961 -0.7140
C 0.5299 1.7186 0.7562
C 0.1680 0.7079 -0.3164
C 0.0104 -0.6978 0.2524
C -0.2072 -1.7136 -0.8953
S 1.3440 -2.4055 -1.4045
C 0.9088 -3.4682 -2.7462
O 2.1725 -1.3547 -1.9233
O 1.8282 -3.2233 -0.3289
N -1.0300 -0.7561 1.2751
C -2.3792 -0.5924 0.7658
C -0.9324 -1.9511 2.0918
H 1.4731 5.9150 1.4928
H -0.1053 5.6682 0.6942
H 1.3863 5.5290 -0.2483
H 1.5383 1.5581 1.1375
H -0.1433 1.6130 1.6096
H -0.7509 1.0202 -0.8134
H 0.9407 0.6795 -1.0849
H 0.9373 -0.9679 0.7654
H -0.8112 -2.5605 -0.5687
H -0.6722 -1.2496 -1.7655
H 1.8406 -3.9223 -3.0754
H 0.4754 -2.8757 -3.5468
H 0.2216 -4.2321 -2.3934
H -2.4623 0.3245 0.1868
H -3.0660 -0.5215 1.6073
H -2.7103 -1.4331 0.1370
H -1.1651 -2.8763 1.5423
H 0.0751 -2.0427 2.4926
H -1.6335 -1.8740 2.9212

### CO[C@H](CCC(F)(F)F)COC(C)=O, C8H13F3O3

Rotational constants (GHz): 1.207, 0.298, 0.272

27
CO[C@H](CCC(F)(F)F)COC(C)=O
C -0.5475 0.4984 -2.5171
O -0.0337 0.5873 -1.2001
C -0.9448 0.1828 -0.2017
C -0.4277 0.7215 1.1201
C -0.3119 2.2374 1.0943
C 0.1804 2.7972 2.3966
F 0.2689 4.1327 2.3535
F 1.3950 2.3324 2.7184
F -0.6360 2.4924 3.4173
C -1.1197 -1.3281 -0.1632
O 0.1245 -1.9577 0.1535
C 0.8134 -2.4918 -0.8769
C 2.1415 -3.0016 -0.4075
O 0.3996 -2.5550 -2.0050
H -1.4900 1.0479 -2.5996
H -0.6947 -0.5373 -2.8233
H 0.1901 0.9561 -3.1696
H -1.9351 0.6150 -0.4115
H 0.5453 0.2750 1.3216
H -1.1055 0.4106 1.9163
H -1.2778 2.7026 0.8945
H 0.3819 2.5525 0.3185
H -1.8121 -1.5980 0.6322
H -1.4882 -1.7107 -1.1115
H 2.7131 -2.1806 0.0198
H 1.9935 -3.7443 0.3733
H 2.6774 -3.4367 -1.2427